## Conformers, computed (gas phase, atoms numbered as in the SMILES, hydrogens last, machine-learned potential, ±0.004 eV)

### C=CCCCCCC1CC1

| conformer | shape | relative energy (eV) |
| --- | --- | --- |
| 1 | C1-C2-C3-C4 118°; C2-C3-C4-C5 179°; C3-C4-C5-C6 -180°; C4-C5-C6-C7 180°; C5-C6-C7-C8 -180° | 0.000 |
| 2 | C1-C2-C3-C4 122°; C2-C3-C4-C5 -60°; C3-C4-C5-C6 -62°; C4-C5-C6-C7 -176°; C5-C6-C7-C8 -178° | 0.006 |
| 3 | C1-C2-C3-C4 0°; C2-C3-C4-C5 180°; C3-C4-C5-C6 180°; C4-C5-C6-C7 -180°; C5-C6-C7-C8 179° | 0.010 |
| 4 | C1-C2-C3-C4 118°; C2-C3-C4-C5 179°; C3-C4-C5-C6 176°; C4-C5-C6-C7 64°; C5-C6-C7-C8 176° | 0.022 |
| 5 | C1-C2-C3-C4 118°; C2-C3-C4-C5 179°; C3-C4-C5-C6 175°; C4-C5-C6-C7 64°; C5-C6-C7-C8 176° | 0.025 |

### C=CCCCCCCC

| conformer | shape | relative energy (eV) |
| --- | --- | --- |
| 1 | C1-C2-C3-C4 117°; C2-C3-C4-C5 179°; C3-C4-C5-C6 -180°; C4-C5-C6-C7 -175°; C5-C6-C7-C8 -65° | 0.000 |
| 2 | C1-C2-C3-C4 120°; C2-C3-C4-C5 -65°; C3-C4-C5-C6 -178°; C4-C5-C6-C7 -177°; C5-C6-C7-C8 -64° | 0.002 |
| 3 | C1-C2-C3-C4 120°; C2-C3-C4-C5 -65°; C3-C4-C5-C6 -178°; C4-C5-C6-C7 180°; C5-C6-C7-C8 177° | 0.004 |
| 4 | C1-C2-C3-C4 -118°; C2-C3-C4-C5 -179°; C3-C4-C5-C6 175°; C4-C5-C6-C7 59°; C5-C6-C7-C8 59° | 0.011 |
| 5 | C1-C2-C3-C4 118°; C2-C3-C4-C5 179°; C3-C4-C5-C6 179°; C4-C5-C6-C7 -175°; C5-C6-C7-C8 -59° | 0.013 |

### C=CCCCCCS(C)(=O)=O

| conformer | shape | relative energy (eV) |
| --- | --- | --- |
| 1 | C1-C2-C3-C4 119°; C2-C3-C4-C5 179°; C3-C4-C5-C6 180°; C4-C5-C6-C7 180°; C5-C6-C7-S8 179° | 0.000 |
| 2 | C1-C2-C3-C4 -118°; C2-C3-C4-C5 -177°; C3-C4-C5-C6 -175°; C4-C5-C6-C7 -56°; C5-C6-C7-S8 -62° | 0.014 |
| 3 | C1-C2-C3-C4 -123°; C2-C3-C4-C5 59°; C3-C4-C5-C6 56°; C4-C5-C6-C7 58°; C5-C6-C7-S8 173° | 0.017 |
| 4 | C1-C2-C3-C4 117°; C2-C3-C4-C5 177°; C3-C4-C5-C6 -176°; C4-C5-C6-C7 -57°; C5-C6-C7-S8 -62° | 0.020 |
| 5 | C1-C2-C3-C4 118°; C2-C3-C4-C5 178°; C3-C4-C5-C6 -176°; C4-C5-C6-C7 -64°; C5-C6-C7-S8 -172° | 0.023 |